# Computed conformers (gas phase, atoms numbered as in the SMILES, hydrogens last, ±0.004 eV)

## CC(C)(C)[C@]12CC[C@@H]1CCCN2

{"conformer": "1", "shape": "C1-C2-C5-C6 -70°", "energy_above_the_lowest_ev": 0.000}
{"conformer": "2", "shape": "C1-C2-C5-C6 176°; C2 on C5 axial; C6 on C5 equatorial; C7 on C8 equatorial", "energy_above_the_lowest_ev": 0.049}
{"conformer": "3", "shape": "C1-C2-C5-C6 -104°; C2 on C5 axial; C6 on C5 equatorial; C7 on C8 equatorial", "energy_above_the_lowest_ev": 0.217}

## C=C[C@H]1C=CCC[C@H]1N

{"conformer": "1", "shape": "C1-C2-C3-C4 -18°; C7-C8-N9-H21 -64°", "energy_above_the_lowest_ev": 0.000}
{"conformer": "2", "shape": "C1-C2-C3-C4 -16°; C7-C8-N9-H21 68°", "energy_above_the_lowest_ev": 0.008}
{"conformer": "3", "shape": "C1-C2-C3-C4 126°; C7-C8-N9-H21 -170°", "energy_above_the_lowest_ev": 0.023}
{"conformer": "4", "shape": "C1-C2-C3-C4 -10°; C7-C8-N9-H21 -175°", "energy_above_the_lowest_ev": 0.034}
{"conformer": "5", "shape": "C1-C2-C3-C4 108°; C7-C8-N9-H21 172°", "energy_above_the_lowest_ev": 0.040}

## COC(=O)[C@H]1C[C@H](Sc2cnnnc2)CCO1

{"conformer": "1", "shape": "C1-O2-C3-O4 0°; O2-C3-C5-C6 -168°; C6-C7-S8-C9 73°; C7-S8-C9-C10 -174°; C3 on C5 axial; S8 on C7 equatorial", "energy_above_the_lowest_ev": 0.000}
{"conformer": "2", "shape": "C1-O2-C3-O4 1°; O2-C3-C5-C6 -162°; C6-C7-S8-C9 168°; C7-S8-C9-C10 170°; C3 on C5 axial; S8 on C7 equatorial", "energy_above_the_lowest_ev": 0.066}
{"conformer": "3", "shape": "C1-O2-C3-O4 -1°; O2-C3-C5-C6 60°; C6-C7-S8-C9 170°; C7-S8-C9-C10 -13°; C3 on C5 axial; S8 on C7 equatorial", "energy_above_the_lowest_ev": 0.067}
{"conformer": "4", "shape": "C1-O2-C3-O4 0°; O2-C3-C5-C6 -165°; C6-C7-S8-C9 -64°; C7-S8-C9-C10 91°; C3 on C5 axial; S8 on C7 equatorial", "energy_above_the_lowest_ev": 0.133}
{"conformer": "5", "shape": "C1-O2-C3-O4 1°; O2-C3-C5-C6 -69°; C6-C7-S8-C9 74°; C7-S8-C9-C10 -173°", "energy_above_the_lowest_ev": 0.242}

## COC(=O)[C@H]1C[C@@H](Sc2cnnnc2)CCO1

{"conformer": "1", "shape": "C1-O2-C3-O4 1°; O2-C3-C5-C6 75°; C6-C7-S8-C9 -70°; C7-S8-C9-C10 -14°; C3 on C5 equatorial; S8 on C7 equatorial", "energy_above_the_lowest_ev": 0.000}
{"conformer": "2", "shape": "C1-O2-C3-O4 -2°; O2-C3-C5-C6 -165°; C6-C7-S8-C9 -169°; C7-S8-C9-C10 -168°; C3 on C5 equatorial; S8 on C7 equatorial", "energy_above_the_lowest_ev": 0.006}
{"conformer": "3", "shape": "C1-O2-C3-O4 1°; O2-C3-C5-C6 -100°; C6-C7-S8-C9 -71°; C7-S8-C9-C10 -11°; C3 on C5 equatorial; S8 on C7 equatorial", "energy_above_the_lowest_ev": 0.009}
{"conformer": "4", "shape": "C1-O2-C3-O4 1°; O2-C3-C5-C6 81°; C6-C7-S8-C9 -168°; C7-S8-C9-C10 12°; C3 on C5 equatorial; S8 on C7 equatorial", "energy_above_the_lowest_ev": 0.011}
{"conformer": "5", "shape": "C1-O2-C3-O4 -1°; O2-C3-C5-C6 -158°; C6-C7-S8-C9 -71°; C7-S8-C9-C10 -11°; C3 on C5 equatorial; S8 on C7 equatorial", "energy_above_the_lowest_ev": 0.012}

## C=C[C@H](CC(=O)O)C[C@H](N)C=C

{"conformer": "1", "shape": "C1-C2-C3-C4 -123°; C2-C3-C4-C5 -59°; C3-C4-C5-O6 92°; C4-C5-O7-H19 2°; C2-C3-C8-C9 -177°; hydrogen bond O7-H···N10 1.80 Å", "energy_above_the_lowest_ev": 0.000}
{"conformer": "2", "shape": "C1-C2-C3-C4 -121°; C2-C3-C4-C5 172°; C3-C4-C5-O6 98°; C4-C5-O7-H19 178°; C2-C3-C8-C9 -69°", "energy_above_the_lowest_ev": 0.009}
{"conformer": "3", "shape": "C1-C2-C3-C4 -116°; C2-C3-C4-C5 -64°; C3-C4-C5-O6 5°; C4-C5-O7-H19 -179°; C2-C3-C8-C9 -69°", "energy_above_the_lowest_ev": 0.011}
{"conformer": "4", "shape": "C1-C2-C3-C4 -115°; C2-C3-C4-C5 59°; C3-C4-C5-O6 -123°; C4-C5-O7-H19 -180°; C2-C3-C8-C9 -59°", "energy_above_the_lowest_ev": 0.031}
{"conformer": "5", "shape": "C1-C2-C3-C4 13°; C2-C3-C4-C5 66°; C3-C4-C5-O6 39°; C4-C5-O7-H19 -178°; C2-C3-C8-C9 -52°", "energy_above_the_lowest_ev": 0.036}

## C=C[C@H](CC(=O)O)C[C@@H](N)C=C

{"conformer": "1", "shape": "C1-C2-C3-C4 109°; C2-C3-C4-C5 64°; C3-C4-C5-O6 17°; C4-C5-O7-H19 -178°; C2-C3-C8-C9 -68°", "energy_above_the_lowest_ev": 0.000}
{"conformer": "2", "shape": "C1-C2-C3-C4 -113°; C2-C3-C4-C5 59°; C3-C4-C5-O6 -123°; C4-C5-O7-H19 -180°; C2-C3-C8-C9 -58°", "energy_above_the_lowest_ev": 0.001}
{"conformer": "3", "shape": "C1-C2-C3-C4 10°; C2-C3-C4-C5 63°; C3-C4-C5-O6 36°; C4-C5-O7-H19 -177°; C2-C3-C8-C9 -177°", "energy_above_the_lowest_ev": 0.014}
{"conformer": "4", "shape": "C1-C2-C3-C4 -117°; C2-C3-C4-C5 169°; C3-C4-C5-O6 -12°; C4-C5-O7-H19 178°; C2-C3-C8-C9 -65°", "energy_above_the_lowest_ev": 0.019}
{"conformer": "5", "shape": "C1-C2-C3-C4 -116°; C2-C3-C4-C5 169°; C3-C4-C5-O6 -18°; C4-C5-O7-H19 178°; C2-C3-C8-C9 -59°", "energy_above_the_lowest_ev": 0.031}